**Computed conformers (gas phase, atoms numbered as in the SMILES, hydrogens last, ±0.4 kJ/mol)**

O=C(O)C1CCN(S)CC1:

conformer  shape                                                                                            energy above the lowest (kJ/mol)
1          O1-C2-O3-H11 -1°; O1-C2-C4-C5 -11°; C6-N7-S8-H17 -64°; C2 on C4 equatorial; S8 on N7 equatorial  0.0
2          O1-C2-O3-H11 0°; O1-C2-C4-C5 -6°; C6-N7-S8-H17 -63°; C2 on C4 axial; S8 on N7 equatorial         1.5
3          O1-C2-O3-H11 1°; O1-C2-C4-C5 -106°; C6-N7-S8-H17 67°; C2 on C4 equatorial; S8 on N7 axial        7.1
4          O1-C2-O3-H11 0°; O1-C2-C4-C5 125°; C6-N7-S8-H17 67°; C2 on C4 axial; S8 on N7 axial              9.7

O=C(O)N1CCC(Cc2ccccc2)CC1:

conformer  shape                                                                     energy above the lowest (kJ/mol)
1          O1-C2-O3-H17 0°; O1-C2-N4-C5 175°; C6-C7-C8-C9 62°; C7-C8-C9-C10 71°      0.0
2          O1-C2-O3-H17 0°; O1-C2-N4-C5 176°; C6-C7-C8-C9 -60°; C7-C8-C9-C10 -73°    0.1
3          O1-C2-O3-H17 0°; O1-C2-N4-C5 3°; C6-C7-C8-C9 -61°; C7-C8-C9-C10 -74°      0.2
4          O1-C2-O3-H17 0°; O1-C2-N4-C5 174°; C6-C7-C8-C9 -62°; C7-C8-C9-C10 90°     3.7
5          O1-C2-O3-H17 -1°; O1-C2-N4-C5 -179°; C6-C7-C8-C9 58°; C7-C8-C9-C10 -104°  19.9

O=C(O)N1CCC(O)CC1:

conformer  shape                                                  energy above the lowest (kJ/mol)
1          O1-C2-O3-H11 -1°; O1-C2-N4-C5 -9°; C6-C7-O8-H17 -61°   0.0
2          O1-C2-O3-H11 0°; O1-C2-N4-C5 -171°; C6-C7-O8-H17 178°  0.9
3          O1-C2-O3-H11 -1°; O1-C2-N4-C5 -169°; C6-C7-O8-H17 65°  1.4
4          O1-C2-O3-H11 0°; O1-C2-N4-C5 5°; C6-C7-O8-H17 55°      6.5
5          O1-C2-O3-H11 1°; O1-C2-N4-C5 -177°; C6-C7-O8-H17 67°   18.7

O=C(O)N1CCC([N+](=O)[O-])CC1:

conformer  shape                                                   energy above the lowest (kJ/mol)
1          O1-C2-O3-H13 0°; O1-C2-N4-C5 -170°; C6-C7-N8-O9 60°     0.0
2          O1-C2-O3-H13 -2°; O1-C2-N4-C5 -169°; C6-C7-N8-O9 -134°  0.9
3          O1-C2-O3-H13 0°; O1-C2-N4-C5 -180°; C6-C7-N8-O9 149°    16.2
4          O1-C2-O3-H13 -1°; O1-C2-N4-C5 -5°; C6-C7-N8-O9 -142°    16.4

O=CC1CCN(C(=O)O)CC1:

conformer  shape                                                   energy above the lowest (kJ/mol)
1          O1-C2-C3-C4 1°; C5-N6-C7-O8 -179°; N6-C7-O9-H18 179°    0.0
2          O1-C2-C3-C4 0°; C5-N6-C7-O8 -178°; N6-C7-O9-H18 179°    17.0
3          O1-C2-C3-C4 -120°; C5-N6-C7-O8 6°; N6-C7-O9-H18 -179°   17.2
4          O1-C2-C3-C4 -4°; C5-N6-C7-O8 -4°; N6-C7-O9-H18 179°     17.7
5          O1-C2-C3-C4 104°; C5-N6-C7-O8 -178°; N6-C7-O9-H18 179°  21.9

O=CC1CCN(C2CC2)CC1:

conformer  shape                                                                           energy above the lowest (kJ/mol)
1          O1-C2-C3-C4 -125°; C5-N6-C7-C8 83°; C2 on C3 equatorial; C7 on N6 equatorial    0.0
2          O1-C2-C3-C4 119°; C5-N6-C7-C8 153°; C2 on C3 equatorial; C7 on N6 equatorial    1.2
3          O1-C2-C3-C4 -1°; C5-N6-C7-C8 -83°; C2 on C3 equatorial; C7 on N6 axial          10.3
4          O1-C2-C3-C4 119°; C5-N6-C7-C8 -83°; C2 on C3 equatorial; C7 on N6 axial         12.3
5          O1-C2-C3-C4 -123°; C5-N6-C7-C8 -147°; C2 on C3 equatorial; C7 on N6 equatorial  18.7